Calculated positions (Å) and forces (eV/Å, ±0.009), distorted molecules. Atoms in the order of the SMILES, hydrogens last

C[S@](=O)CC(=O)C[C@@H](O)CO

Energy above the relaxed shape: 6.366 eV

23
positions, forces
C 0.461 3.350 0.993 10.073 -11.051 3.176
S 0.911 2.338 -0.505 13.235 3.565 8.313
O -0.224 2.053 -1.094 -13.381 -3.383 -7.026
C 1.595 0.787 0.428 -2.597 -1.579 -8.258
C 0.700 -0.023 1.161 -4.897 -1.136 2.390
O 0.157 0.345 2.232 1.867 0.755 -0.976
C 0.026 -1.281 0.653 1.062 -1.470 1.104
C -1.005 -1.139 -0.520 5.118 -5.114 0.122
O -0.296 -0.663 -1.636 -1.406 4.843 -0.551
C -1.475 -2.621 -0.965 -2.393 3.559 2.268
O -0.452 -3.416 -1.389 1.168 2.251 -3.544
H -0.072 2.742 1.563 -2.955 -2.101 2.446
H 1.466 3.631 1.705 -2.193 -1.306 -2.043
H 0.247 4.157 0.774 -4.894 13.541 -4.185
H 2.016 0.302 -0.608 -0.955 0.531 2.764
H 2.326 1.177 0.885 5.575 2.820 3.841
H 0.765 -1.949 0.216 0.303 -0.294 0.195
H -0.338 -1.724 1.686 0.138 0.538 -2.518
H -1.663 -0.567 -0.077 -4.425 3.101 0.960
H -0.523 0.429 -1.691 1.062 -4.182 0.106
H -2.099 -3.038 -0.153 0.782 -0.318 -0.225
H -2.211 -2.231 -1.676 0.054 -1.096 -0.939
H -0.146 -2.800 -2.207 -0.342 -2.474 2.579

CCCOC(=O)OCBr

Energy above the relaxed shape: 0.342 eV

18
positions, forces
C 0.573 1.968 -1.771 0.422 2.204 -1.462
C -0.015 0.676 -2.210 -2.118 -0.782 0.360
C -0.773 -0.028 -1.050 1.913 -1.495 -2.266
O 0.238 -0.362 -0.090 0.314 0.150 -0.449
C -0.219 -0.916 0.994 -3.744 -0.479 0.677
O -1.419 -1.144 1.237 2.698 0.382 -0.388
O 0.792 -1.182 1.793 0.496 -0.408 1.368
C 0.447 -1.690 3.084 0.154 0.847 -0.728
Br 0.045 -0.251 4.353 0.066 -0.365 -0.390
H 1.308 1.861 -0.990 0.174 -0.098 0.220
H 1.074 2.508 -2.655 -0.588 -0.842 1.288
H -0.213 2.668 -1.434 0.343 -0.363 0.024
H 0.727 0.010 -2.613 0.252 -0.331 -0.129
H -0.806 0.823 -2.982 0.703 0.043 0.298
H -1.265 -0.957 -1.406 0.323 0.544 0.302
H -1.478 0.580 -0.603 -1.462 1.350 0.901
H -0.405 -2.338 3.033 -0.372 -0.094 -0.003
H 1.336 -2.167 3.421 0.427 -0.263 0.378

C=C(C)CN(C)/C=C/C(F)(F)F

Energy above the relaxed shape: 0.158 eV

24
positions, forces
C 2.259 -1.903 -1.411 0.035 -0.005 -0.002
C 1.144 -1.545 -0.774 -0.018 -0.010 -0.019
C -0.221 -1.691 -1.375 -0.009 0.036 0.009
C 1.205 -0.950 0.610 0.037 0.021 0.010
N 0.634 0.386 0.686 -0.047 -0.020 0.025
C 1.264 1.411 -0.112 -0.003 0.013 -0.011
C -0.680 0.527 1.011 -0.020 -0.080 0.037
C -1.454 1.598 0.756 -1.237 -3.056 1.918
C -2.848 1.663 1.242 0.024 -0.090 0.022
F -3.717 1.911 0.244 0.010 -0.003 -0.003
F -3.252 0.529 1.835 -0.016 0.008 0.000
F -3.035 2.651 2.137 -0.004 0.023 0.011
H 3.231 -1.779 -0.952 -0.019 0.002 -0.011
H 2.227 -2.339 -2.401 -0.001 0.004 0.014
H -0.718 -0.722 -1.458 0.007 -0.021 -0.001
H -0.168 -2.138 -2.364 0.000 -0.007 -0.007
H -0.857 -2.315 -0.744 0.001 0.000 0.001
H 0.654 -1.578 1.311 -0.007 -0.006 0.006
H 2.243 -0.907 0.946 -0.015 -0.006 -0.007
H 0.843 1.466 -1.122 0.000 -0.001 0.000
H 2.327 1.195 -0.192 -0.004 0.004 -0.004
H 1.138 2.380 0.370 -0.004 0.002 0.005
H -1.103 -0.316 1.542 0.018 0.001 -0.004
H -1.142 2.398 0.260 1.272 3.192 -1.991